Reaction energies, calculated (isolated molecules, 298.15 K, ±0.8 kcal/mol)

| reaction | type | reaction enthalpy (kcal/mol) | ΔG (kcal/mol) |
| --- | --- | --- | --- |
| CC(Br)P(C)C + C -> CC + CP(C)CBr | exchange of groups with methane | 4.2 | 3.2 |
| COc1ccc(COC(C)=N)cc1 + O[N+](=O)[O-] -> COc1ccc(COC(C)=N)cc1[N+](=O)[O-] + O | nitration of the aromatic ring with nitric acid | -27.6 | -26.1 |
| Sc1cc[nH]n1 + O[N+](=O)[O-] -> O=[N+]([O-])c1c[nH]nc1S + O | nitration of the aromatic ring with nitric acid | -27.8 | -26.0 |
| CC(C)(C)CC(C=O)Oc1ccccc1 + C#N -> CC(C)(C)CC(Oc1ccccc1)C(O)C#N | addition of hydrogen cyanide to the carbonyl group | -14.5 | -2.8 |
| CC(C)(C)c1ccccc1Cl + O[N+](=O)[O-] -> CC(C)(C)c1c(Cl)cccc1[N+](=O)[O-] + O | nitration of the aromatic ring with nitric acid | -19.0 | -17.5 |
| O=C(OCCO)OCOc1ccccc1 -> C=COC(=O)OCOc1ccccc1 + O | loss of water | 8.1 | -3.3 |
| COCCP(=O)(O)O + ClCl -> COC(Cl)CP(=O)(O)O + Cl | chlorination of a saturated carbon | -32.8 | -32.3 |